Heats of reaction, computed (isolated molecules, 298.15 K, ±0.6 kcal/mol)

reaction: type, reaction enthalpy (kcal/mol), ΔG (kcal/mol)
CSC1C(=O)NC1CF + OO (hydrogen peroxide) ⇌ CS(=O)C1C(=O)NC1CF + O (water): oxidation of the sulfur atom with hydrogen peroxide, -52.0, -50.5
CSC1C(=O)NC1CO ⇌ C=C1NC(=O)C1SC + O (water): loss of water, 6.9, -4.1
NC(=O)C1CC(=O)N1 + C (methane) ⇌ CC1CC(=O)N1 + NC=O (formamide): exchange of groups with methane, 7.2, 4.7